**Conformers, computed (isolated molecules, atoms numbered as in the SMILES, hydrogens last, from a machine-learned potential, ±0.4 kJ/mol)**

C=C[C@H](S/C=C\C1CCC1)[S@@](C)=O:

conformer: shape | energy above the lowest (kJ/mol)
1: C1-C2-C3-S4 -145°; C2-C3-S4-C5 160°; C3-S4-C5-C6 -142°; C5-C6-C7-C8 141°; C2-C3-S11-C12 62° | 0.00
2: C1-C2-C3-S4 -149°; C2-C3-S4-C5 161°; C3-S4-C5-C6 -150°; C5-C6-C7-C8 144°; C2-C3-S11-C12 63° | 0.05
3: C1-C2-C3-S4 -118°; C2-C3-S4-C5 -52°; C3-S4-C5-C6 143°; C5-C6-C7-C8 -144°; C2-C3-S11-C12 -61° | 5.96
4: C1-C2-C3-S4 -10°; C2-C3-S4-C5 -62°; C3-S4-C5-C6 -170°; C5-C6-C7-C8 177°; C2-C3-S11-C12 -161° | 5.98
5: C1-C2-C3-S4 -10°; C2-C3-S4-C5 -62°; C3-S4-C5-C6 -166°; C5-C6-C7-C8 77°; C2-C3-S11-C12 -162° | 6.78

C#CCC(=O)CC#C:

1: C2-C3-C4-O5 130°; C3-C4-C6-C7 -49° | 0.00
2: C2-C3-C4-O5 145°; C3-C4-C6-C7 -172° | 4.29
3: C2-C3-C4-O5 0°; C3-C4-C6-C7 179° | 10.70